Heats of reaction, calculated (isolated molecules, 298.15 K, machine-learned potential, ±0.02 eV):

reaction: type | ΔH (eV) | ΔG (eV)
C=CCSCS + chlorine, ClCl → C=CCSC(S)Cl + hydrogen chloride, Cl: chlorination of a saturated carbon | -1.098 | -1.068
CC#CCSCBr + ammonia, N → CC#CCSCN + hydrogen bromide, Br: exchange of bromine for amino | 0.148 | 0.162